Deprotonation enthalpies, calculated (isolated molecules, 298.15 K, ±0.5 kcal/mol)

CC(=O)OCNS(=O)(=O)Cc1ccccc1:

| ion formed | atom | deprotonation enthalpy (kcal/mol) |
| --- | --- | --- |
| CC(=O)OC[N-]S(=O)(=O)Cc1ccccc1 | N | 336.9 |
| CC(=O)OCNS(=O)(=O)[CH-]c1ccccc1 | C | 351.5 |
| [CH2-]C(=O)OCNS(=O)(=O)Cc1ccccc1 | C | 354.2 |

C=Cc1cc(C(=O)O)cc(C(F)(F)F)n1:

| ion formed | atom | deprotonation enthalpy (kcal/mol) |
| --- | --- | --- |
| C=Cc1cc(C(=O)[O-])cc(C(F)(F)F)n1 | O | 326.6 |

C#CCC(C)OC:

| ion formed | atom | deprotonation enthalpy (kcal/mol) |
| --- | --- | --- |
| [C-]#CCC(C)OC | C | 378.0 |

CC(=O)Oc1nc(C(C)C)c[nH]1:

| ion formed | atom | deprotonation enthalpy (kcal/mol) |
| --- | --- | --- |
| CC(=O)Oc1nc(C(C)C)c[n-]1 | N | 339.0 |
| [CH2-]C(=O)Oc1nc(C(C)C)c[nH]1 | C | 353.2 |

COC(=O)CC(=O)NCCl:

| ion formed | atom | deprotonation enthalpy (kcal/mol) |
| --- | --- | --- |
| COC(=O)[CH-]C(=O)NCCl | C | 336.0 |
| COC(=O)CC(=O)[N-]CCl | N | 347.1 |